Computed positions (Å) and forces (meV/Å, ±9), a distorted molecule. Atoms in the order of the SMILES, hydrogens last

# CP(C)/C=C/C=C/C=C\c1ccc([N+](=O)[O-])cc1

Energy above the relaxed shape: 9320 meV

34
positions, forces
C 3.376 -0.301 -2.868 -2003 -5602 -12355
P 2.599 0.879 -4.271 206 -342 3815
C 2.489 -0.188 -5.731 -4853 -4438 8797
C 0.873 0.868 -3.478 1491 1131 -4878
C 0.536 0.589 -2.263 2353 -2631 3320
C -0.748 0.687 -1.672 2070 5693 -18091
C -1.094 0.456 -0.589 -3676 -3844 13808
C -2.416 0.456 -0.145 -87 -95 1483
C -2.811 0.182 1.073 -4028 724 3493
C -2.125 0.094 2.355 -152 -4901 2803
C -0.877 0.635 2.711 -4443 4393 -12411
C -0.234 0.524 3.759 4348 -155 4797
C -0.644 -0.357 4.621 -2202 -5187 7341
N 0.148 -0.777 5.980 -1304 3224 -5269
O 1.172 -0.151 5.821 2671 -584 2948
O -0.325 -1.476 6.818 595 -413 872
C -1.798 -1.023 4.647 -4198 -1206 -6565
C -2.568 -0.984 3.335 1689 4573 690
H 3.709 0.147 -2.149 2833 4754 8498
H 4.351 -0.512 -3.509 -1580 -159 1333
H 2.796 -1.294 -2.829 914 1767 491
H 1.902 0.321 -6.289 -4113 2918 -4205
H 1.907 -1.218 -5.293 1481 2561 -1694
H 3.293 -0.435 -6.157 6487 -1728 -3060
H 0.190 1.288 -4.236 -300 -90 792
H 1.321 0.017 -1.609 -1269 1342 -995
H -1.513 1.175 -2.513 1521 -1322 2251
H -0.402 0.024 0.095 642 -166 661
H -3.263 0.603 -0.687 -1520 565 -2726
H -4.022 0.226 1.265 3053 -369 -617
H -0.502 1.339 1.793 -515 -1357 2595
H 0.668 0.901 3.990 2905 1800 120
H -2.246 -1.850 5.113 581 -536 2076
H -3.575 -1.392 3.267 402 -323 -115